# Vibrations (computed, isolated molecules, harmonic)

## CC(=O)CC[C@@H](F)CO, C6H11FO2

Harmonic vibrations (cm^-1): 12, 73, 91, 161, 174, 217, 235, 285, 371, 410, 451, 479, 561, 594, 624, 765, 808, 865, 916, 966, 1007, 1037, 1081, 1100, 1109, 1163, 1196, 1213, 1228, 1291, 1335, 1383, 1397, 1400, 1415, 1429, 1447, 1456, 1474, 1479, 1487, 1519, 1765, 3021, 3037, 3048, 3062, 3075, 3081, 3109, 3112, 3118, 3168, 3749
Zero-point energy: 105.9 kcal/mol
Entropy at 298.15 K (vibrations below 60 cm^-1 counted as 60): 413.6 J/(mol K)
Rotational constants (GHz): 2.214, 1.149, 0.899

## CC(=O)CC[C@@H]([SiH3])CO, C6H14O2Si

Harmonic vibrations (cm^-1): 35, 58, 95, 117, 148, 157, 170, 211, 271, 282, 341, 448, 464, 509, 549, 597, 618, 663, 730, 781, 830, 875, 931, 943, 957, 972, 974, 988, 1047, 1066, 1086, 1133, 1168, 1197, 1231, 1240, 1282, 1343, 1379, 1390, 1401, 1409, 1440, 1450, 1473, 1486, 1490, 1519, 1765, 2229, 2251, 2263, 2989, 3003, 3021, 3040, 3046, 3061, 3081, 3084, 3117, 3167, 3756
Zero-point energy: 119.8 kcal/mol
Entropy at 298.15 K (vibrations below 60 cm^-1 counted as 60): 445.9 J/(mol K)
Rotational constants (GHz): 2.606, 0.747, 0.654